## Geometry (computed, gas phase, Å, at the energy minimum)

13
C4H5FN2S
N 0.540 1.290 1.234
S -0.461 -1.222 -1.451
H -0.494 -2.555 0.549
C 0.126 0.089 -0.463
H -2.020 -1.677 0.319
C 0.834 1.218 -0.952
C -1.232 -2.233 -0.179
H 0.540 1.570 2.196
C 1.063 1.939 0.184
H -1.649 -3.093 -0.696
N -0.054 0.128 0.852
H 1.125 1.455 -1.957
F 1.681 3.092 0.365

Structure: CSc1cc(F)[nH]n1

21
C6H11N3S
H -1.466 -2.285 -0.040
C 0.483 -0.485 -0.489
C 1.450 0.480 -0.691
H -2.798 -0.428 2.688
N 1.214 1.451 0.218
H -1.846 1.039 2.408
H -0.732 -2.510 1.560
H 1.764 2.276 0.369
H 1.500 2.211 -3.043
H 1.160 0.552 -3.598
N 0.162 1.186 1.019
S 2.782 0.571 -1.812
C -0.302 0.015 0.578
H -1.100 -0.345 3.214
C -1.526 -1.992 1.006
C 1.931 1.239 -3.264
H -2.489 -2.319 1.391
C -1.812 -0.045 2.435
H 0.382 -1.404 -1.036
N -1.442 -0.552 1.127
H 2.686 1.345 -4.040

Structure: CSc1cc(N(C)C)n[nH]1

20
C6H9N3OS
C 0.108 -0.943 -2.129
H 2.103 2.058 1.947
C 0.053 0.424 0.628
C -0.357 0.573 1.939
N -0.638 -1.336 -1.055
H 0.815 3.155 1.376
N -1.437 -1.232 1.126
H -0.604 -1.207 -4.109
H 0.742 1.017 0.061
N -1.233 -0.423 2.192
S 0.055 1.739 3.166
C -0.657 -0.713 0.189
H -1.225 -2.148 -1.135
H 0.917 -2.019 -3.765
C -0.067 -1.791 -3.365
O 0.849 0.021 -2.106
H 1.626 3.462 2.925
H -0.609 -2.716 -3.180
H -1.717 -0.613 3.050
C 1.272 2.691 2.246

Structure: CSc1cc(NC(C)=O)n[nH]1

15
C4H5N3O2S
H 0.361 -1.888 1.441
N 0.759 -0.520 -0.041
S 0.537 1.568 -1.752
C -1.194 0.618 0.247
H 2.780 0.845 -1.273
C 2.124 0.814 -2.138
O -1.716 -1.857 2.784
N -2.046 -0.870 2.133
H -1.988 1.333 0.140
H 1.989 -0.213 -2.461
C -1.124 -0.428 1.130
H 2.544 1.408 -2.946
C 0.021 0.510 -0.466
N 0.034 -1.081 0.939
O -3.081 -0.239 2.263

Structure: CSc1cc([N+](=O)[O-])[nH]n1